## Calculated geometry and vibrations (gas phase, Å, at the energy minimum)

### CS[C@H]1CC[C@H](CN)C[C@H]1C, C9H19NS

Harmonic vibrations (cm^-1): 53, 70, 115, 132, 166, 183, 192, 218, 219, 252, 267, 291, 351, 358, 422, 457, 484, 532, 614, 737, 750, 814, 839, 850, 879, 894, 953, 969, 974, 976, 1002, 1010, 1025, 1065, 1083, 1099, 1101, 1130, 1164, 1184, 1231, 1245, 1250, 1296, 1304, 1324, 1335, 1346, 1354, 1361, 1370, 1390, 1401, 1409, 1419, 1429, 1476, 1486, 1490, 1493, 1502, 1507, 1514, 1516, 1659, 2974, 2994, 3003, 3005, 3011, 3032, 3036, 3038, 3042, 3053, 3066, 3084, 3092, 3114, 3121, 3123, 3141, 3502, 3589
Zero-point energy: 7.439 eV
Entropy at 298.15 K (vibrations below 60 cm^-1 counted as 60): 466.0 J/(mol K)
Rotational constants (GHz): 2.084, 0.489, 0.441

30
CS[C@H]1CC[C@H](CN)C[C@H]1C C9H19NS
H 0.15 -1.78 1.38
H 0.87 1.79 -0.69
H -0.85 1.47 -0.71
C 1.78 -0.79 -0.77
H -0.36 2.29 2.84
C -0.99 0.04 1.62
H 1.05 0.68 1.53
H 2.49 -0.04 -1.12
C 0.36 -0.29 -1.01
H 1.96 -1.72 -1.30
H 0.23 -2.12 -3.29
H -0.99 -0.04 2.71
H 1.76 3.03 1.97
C -0.78 -1.34 1.00
H 1.98 -0.97 0.28
C 0.11 1.08 -0.36
H -1.08 2.82 1.32
H -0.73 -3.60 -3.42
H -1.97 0.42 1.33
H -1.69 -0.87 -0.87
C -0.66 -2.64 -2.93
N 0.93 3.32 1.46
C -0.73 -1.26 -0.52
H 0.23 -0.16 -2.09
S -0.58 -2.95 -1.16
C -0.17 2.41 1.76
H 0.71 4.25 1.77
C 0.08 1.03 1.16
H -1.55 -2.06 -3.17
H -1.59 -2.01 1.30

### CS[C@H]1CC[C@@H](CN)C[C@H]1C, C9H19NS

Harmonic vibrations (cm^-1): 37, 61, 110, 154, 168, 180, 185, 210, 229, 242, 257, 317, 366, 399, 421, 437, 490, 522, 575, 731, 748, 794, 843, 861, 870, 902, 946, 956, 971, 975, 1003, 1025, 1033, 1073, 1102, 1109, 1112, 1139, 1164, 1179, 1216, 1236, 1257, 1284, 1310, 1315, 1326, 1346, 1355, 1367, 1385, 1389, 1395, 1408, 1417, 1433, 1474, 1485, 1491, 1492, 1497, 1500, 1506, 1513, 1662, 2966, 2992, 3002, 3012, 3014, 3028, 3030, 3033, 3041, 3062, 3064, 3073, 3076, 3106, 3118, 3126, 3143, 3511, 3593
Zero-point energy: 7.436 eV
Entropy at 298.15 K (vibrations below 60 cm^-1 counted as 60): 466.3 J/(mol K)
Rotational constants (GHz): 1.535, 0.579, 0.499

30
CS[C@H]1CC[C@@H](CN)C[C@H]1C C9H19NS
C -0.30 0.69 -1.41
C 0.32 -0.66 -1.03
H 0.58 1.85 0.17
S 1.11 -0.25 2.10
H 1.49 0.46 4.32
H -0.00 -3.38 -0.48
H -2.20 0.70 0.65
H -0.07 -0.36 4.20
C 0.49 1.39 -2.50
H -1.31 0.50 -1.80
C -0.54 -0.45 1.33
H 0.10 1.32 3.65
H -1.49 -1.46 -0.25
C -1.17 0.89 0.96
H -0.93 2.51 -0.44
H 0.33 -1.32 -1.90
H 1.50 1.61 -2.11
H -0.43 -3.20 1.22
C -0.42 1.58 -0.17
H -1.22 1.54 1.83
H -1.16 -0.95 2.08
H 1.16 -2.69 0.66
N 0.51 0.62 -3.74
H 1.10 -0.20 -3.64
H 0.90 1.17 -4.49
H 0.02 2.35 -2.71
C 0.59 0.35 3.72
C -0.45 -1.35 0.09
H 1.36 -0.50 -0.72
C 0.10 -2.73 0.39